# Electron affinities of radicals (computed, gas phase, 298.15 K, ±2 kJ/mol)

radical	anion	electron affinity (kJ/mol)
[CH2]C(=O)OCC(O)CC(=O)O	[CH2-]C(=O)OCC(O)CC(=O)O	229.7
CC(=O)OCC(O)[CH]C(=O)O	CC(=O)OCC(O)[CH-]C(=O)O	230.1
CC(=O)OCC(O)CC([O])=O	CC(=O)OCC(O)CC(=O)[O-]	386.0
[CH2]C(=O)OCC(O)CC(C)C	[CH2-]C(=O)OCC(O)CC(C)C	216.2
CC(=O)OCC([O])CC(C)C	CC(=O)OCC([O-])CC(C)C	223.2
[CH2]C(=O)OCC(O)CC(F)(F)F	[CH2-]C(=O)OCC(O)CC(F)(F)F	242.7
CC(=O)OCC([O])CC(F)(F)F	CC(=O)OCC([O-])CC(F)(F)F	261.9
[CH2]C(=O)OCC(O)CC1CC1	[CH2-]C(=O)OCC(O)CC1CC1	218.1
CC(=O)OCC([O])CC1CC1	CC(=O)OCC([O-])CC1CC1	223.8
[CH2]C(=O)OCC(O)CC=O	[CH2-]C(=O)OCC(O)CC=O	236.7
CC(=O)OCC([O])CC=O	CC(=O)OCC([O-])CC=O	258.6
CC(=O)OCC(O)[CH]C=O	CC(=O)OCC(O)[CH-]C=O	238.2
[CH2]C(=O)OCC(O)CCN	[CH2-]C(=O)OCC(O)CCN	218.9
CC(=O)OCC([O])CCN	CC(=O)OCC([O-])CCN	237.5
[CH2]C(=O)OCC(O)CCc1ccccc1	[CH2-]C(=O)OCC(O)CCc1ccccc1	224.8
CC(=O)OCC([O])CCc1ccccc1	CC(=O)OCC([O-])CCc1ccccc1	244.0
[CH2]C(=O)OCC(O)CN	[CH2-]C(=O)OCC(O)CN	209.4
CC(=O)OCC([O])CN	CC(=O)OCC([O-])CN	231.9
CC(=O)OCC(O)C[NH]	CC(=O)OCC(O)C[NH-]	147.9